**Enthalpies of homolysis, calculated (isolated molecules, 298.15 K, from a machine-learned potential, ±2 kJ/mol)**

CS(=O)(=O)c1ccnc([N+](=O)[O-])n1

{"bond": "C-S", "radicals_formed": "[CH3] (methyl radical) + O=[N+]([O-])c1nccc([S](=O)=O)n1", "enthalpy_of_homolysis_kj_per_mol": 313.4}
{"bond": "C-S", "radicals_formed": "C[S](=O)=O + O=[N+]([O-])c1n[c]ccn1", "enthalpy_of_homolysis_kj_per_mol": 310.1}
{"bond": "C-H", "radicals_formed": "[CH2]S(=O)(=O)c1ccnc([N+](=O)[O-])n1 + [H] (hydrogen atom)", "enthalpy_of_homolysis_kj_per_mol": 437.6}
{"bond": "C-H", "radicals_formed": "CS(=O)(=O)c1[c]cnc([N+](=O)[O-])n1 + [H] (hydrogen atom)", "enthalpy_of_homolysis_kj_per_mol": 493.0}
{"bond": "C-H", "radicals_formed": "CS(=O)(=O)c1c[c]nc([N+](=O)[O-])n1 + [H] (hydrogen atom)", "enthalpy_of_homolysis_kj_per_mol": 456.2}
{"bond": "C-N", "radicals_formed": "CS(=O)(=O)c1ccn[c]n1 + O=[N+][O-]", "enthalpy_of_homolysis_kj_per_mol": 263.0}

CS(=O)(=O)c1nccc(C#N)n1

{"bond": "C-S", "radicals_formed": "[CH3] (methyl radical) + N#Cc1ccnc([S](=O)=O)n1", "enthalpy_of_homolysis_kj_per_mol": 313.9}
{"bond": "C-S", "radicals_formed": "C[S](=O)=O + N#Cc1ccn[c]n1", "enthalpy_of_homolysis_kj_per_mol": 305.5}
{"bond": "C-C", "radicals_formed": "CS(=O)(=O)c1n[c]ccn1 + [C]#N", "enthalpy_of_homolysis_kj_per_mol": 514.7}
{"bond": "C-H", "radicals_formed": "[CH2]S(=O)(=O)c1nccc(C#N)n1 + [H] (hydrogen atom)", "enthalpy_of_homolysis_kj_per_mol": 440.2}
{"bond": "C-H", "radicals_formed": "CS(=O)(=O)c1n[c]cc(C#N)n1 + [H] (hydrogen atom)", "enthalpy_of_homolysis_kj_per_mol": 454.8}
{"bond": "C-H", "radicals_formed": "CS(=O)(=O)c1nc[c]c(C#N)n1 + [H] (hydrogen atom)", "enthalpy_of_homolysis_kj_per_mol": 487.3}

CS(=O)(=O)c1nccc(C(F)(F)F)n1

{"bond": "C-S", "radicals_formed": "[CH3] (methyl radical) + O=[S](=O)c1nccc(C(F)(F)F)n1", "enthalpy_of_homolysis_kj_per_mol": 311.8}
{"bond": "C-S", "radicals_formed": "C[S](=O)=O + FC(F)(F)c1ccn[c]n1", "enthalpy_of_homolysis_kj_per_mol": 304.3}
{"bond": "C-C", "radicals_formed": "CS(=O)(=O)c1n[c]ccn1 + F[C](F)F", "enthalpy_of_homolysis_kj_per_mol": 425.3}
{"bond": "C-F", "radicals_formed": "CS(=O)(=O)c1nccc([C](F)F)n1 + [F] (fluorine atom)", "enthalpy_of_homolysis_kj_per_mol": 485.9}
{"bond": "C-H", "radicals_formed": "[CH2]S(=O)(=O)c1nccc(C(F)(F)F)n1 + [H] (hydrogen atom)", "enthalpy_of_homolysis_kj_per_mol": 437.9}
{"bond": "C-H", "radicals_formed": "CS(=O)(=O)c1n[c]cc(C(F)(F)F)n1 + [H] (hydrogen atom)", "enthalpy_of_homolysis_kj_per_mol": 451.4}
{"bond": "C-H", "radicals_formed": "CS(=O)(=O)c1nc[c]c(C(F)(F)F)n1 + [H] (hydrogen atom)", "enthalpy_of_homolysis_kj_per_mol": 484.7}

CS(=O)(=O)c1nccc(Cl)n1

{"bond": "C-S", "radicals_formed": "[CH3] (methyl radical) + O=[S](=O)c1nccc(Cl)n1", "enthalpy_of_homolysis_kj_per_mol": 312.1}
{"bond": "C-S", "radicals_formed": "C[S](=O)=O + Clc1ccn[c]n1", "enthalpy_of_homolysis_kj_per_mol": 306.6}
{"bond": "C-Cl", "radicals_formed": "CS(=O)(=O)c1n[c]ccn1 + [Cl] (chlorine atom)", "enthalpy_of_homolysis_kj_per_mol": 386.8}
{"bond": "C-H", "radicals_formed": "[CH2]S(=O)(=O)c1nccc(Cl)n1 + [H] (hydrogen atom)", "enthalpy_of_homolysis_kj_per_mol": 439.8}
{"bond": "C-H", "radicals_formed": "CS(=O)(=O)c1n[c]cc(Cl)n1 + [H] (hydrogen atom)", "enthalpy_of_homolysis_kj_per_mol": 454.7}
{"bond": "C-H", "radicals_formed": "CS(=O)(=O)c1nc[c]c(Cl)n1 + [H] (hydrogen atom)", "enthalpy_of_homolysis_kj_per_mol": 487.1}

CS(=O)(=O)c1nccc(N)n1

{"bond": "C-S", "radicals_formed": "[CH3] (methyl radical) + Nc1ccnc([S](=O)=O)n1", "enthalpy_of_homolysis_kj_per_mol": 308.3}
{"bond": "C-S", "radicals_formed": "C[S](=O)=O + Nc1ccn[c]n1", "enthalpy_of_homolysis_kj_per_mol": 312.7}
{"bond": "C-N", "radicals_formed": "CS(=O)(=O)c1n[c]ccn1 + [NH2] (amino radical)", "enthalpy_of_homolysis_kj_per_mol": 461.8}
{"bond": "C-H", "radicals_formed": "[CH2]S(=O)(=O)c1nccc(N)n1 + [H] (hydrogen atom)", "enthalpy_of_homolysis_kj_per_mol": 439.0}
{"bond": "C-H", "radicals_formed": "CS(=O)(=O)c1n[c]cc(N)n1 + [H] (hydrogen atom)", "enthalpy_of_homolysis_kj_per_mol": 455.0}
{"bond": "C-H", "radicals_formed": "CS(=O)(=O)c1nc[c]c(N)n1 + [H] (hydrogen atom)", "enthalpy_of_homolysis_kj_per_mol": 479.6}
{"bond": "N-H", "radicals_formed": "CS(=O)(=O)c1nccc([NH])n1 + [H] (hydrogen atom)", "enthalpy_of_homolysis_kj_per_mol": 430.2}

CS(=O)(=O)c1nccc(S)n1

{"bond": "C-S", "radicals_formed": "[CH3] (methyl radical) + O=[S](=O)c1nccc(S)n1", "enthalpy_of_homolysis_kj_per_mol": 311.3}
{"bond": "C-S", "radicals_formed": "C[S](=O)=O + Sc1ccn[c]n1", "enthalpy_of_homolysis_kj_per_mol": 309.4}
{"bond": "C-S", "radicals_formed": "CS(=O)(=O)c1n[c]ccn1 + [SH] (sulfanyl radical)", "enthalpy_of_homolysis_kj_per_mol": 363.3}
{"bond": "C-H", "radicals_formed": "[CH2]S(=O)(=O)c1nccc(S)n1 + [H] (hydrogen atom)", "enthalpy_of_homolysis_kj_per_mol": 439.7}
{"bond": "C-H", "radicals_formed": "CS(=O)(=O)c1n[c]cc(S)n1 + [H] (hydrogen atom)", "enthalpy_of_homolysis_kj_per_mol": 455.0}
{"bond": "C-H", "radicals_formed": "CS(=O)(=O)c1nc[c]c(S)n1 + [H] (hydrogen atom)", "enthalpy_of_homolysis_kj_per_mol": 482.5}
{"bond": "S-H", "radicals_formed": "CS(=O)(=O)c1nccc([S])n1 + [H] (hydrogen atom)", "enthalpy_of_homolysis_kj_per_mol": 377.3}